Calculated conformers of O[C@@H](CCF)Oc1ccccc1 (gas phase, atoms numbered as in the SMILES, hydrogens last, from a machine-learned potential, ±0.1 kcal/mol)

| conformer | shape | energy above the lowest (kcal/mol) |
| --- | --- | --- |
| 1 | H13-O1-C2-C3 -44°; O1-C2-C3-C4 69°; C2-C3-C4-F5 -62°; O1-C2-O6-C7 74°; C2-O6-C7-C8 -15° | 0.00 |
| 2 | H13-O1-C2-C3 -64°; O1-C2-C3-C4 -62°; C2-C3-C4-F5 -66°; O1-C2-O6-C7 74°; C2-O6-C7-C8 -11° | 1.30 |
| 3 | H13-O1-C2-C3 -55°; O1-C2-C3-C4 -176°; C2-C3-C4-F5 176°; O1-C2-O6-C7 75°; C2-O6-C7-C8 166° | 1.81 |
| 4 | H13-O1-C2-C3 -61°; O1-C2-C3-C4 -59°; C2-C3-C4-F5 -179°; O1-C2-O6-C7 74°; C2-O6-C7-C8 167° | 2.20 |
| 5 | H13-O1-C2-C3 170°; O1-C2-C3-C4 -64°; C2-C3-C4-F5 -64°; O1-C2-O6-C7 69°; C2-O6-C7-C8 74° | 2.24 |